**Conformers (computed, gas phase, atoms numbered as in the SMILES, hydrogens last, from a machine-learned potential, ±0.1 kcal/mol)**

C#CC(=C=O)CC=C:

conformer: shape | relative energy (kcal/mol)
- 1: C2-C3-C6-C7 -71°; C3-C6-C7-C8 -6° | 0.00
- 2: C2-C3-C6-C7 -65°; C3-C6-C7-C8 113° | 0.00
- 3: C2-C3-C6-C7 -67°; C3-C6-C7-C8 -125° | 0.14

C#CC(=C=O)CCO:

- 1: C2-C3-C6-C7 63°; C3-C6-C7-O8 -70°; C6-C7-O8-H14 58° | 0.00
- 2: C2-C3-C6-C7 -79°; C3-C6-C7-O8 -68°; C6-C7-O8-H14 169° | 0.25
- 3: C2-C3-C6-C7 -66°; C3-C6-C7-O8 177°; C6-C7-O8-H14 -177° | 0.61
- 4: C2-C3-C6-C7 67°; C3-C6-C7-O8 -177°; C6-C7-O8-H14 71° | 0.73
- 5: C2-C3-C6-C7 -82°; C3-C6-C7-O8 53°; C6-C7-O8-H14 47° | 2.19

C#CC(=C=O)Cc1ccc(OC)cc1:

- 1: C2-C3-C6-C7 -177°; C3-C6-C7-C8 86°; C9-C10-O11-C12 -180° | 0.00
- 2: C2-C3-C6-C7 -62°; C3-C6-C7-C8 -68°; C9-C10-O11-C12 180° | 0.62
- 3: C2-C3-C6-C7 -64°; C3-C6-C7-C8 -87°; C9-C10-O11-C12 0° | 0.69
- 4: C2-C3-C6-C7 62°; C3-C6-C7-C8 -100°; C9-C10-O11-C12 -180° | 0.72
- 5: C2-C3-C6-C7 -68°; C3-C6-C7-C8 -95°; C9-C10-O11-C12 0° | 0.72

C#CCC(=C=O)CC(C)(C)C:

- 1: C2-C3-C4-C5 -118°; C3-C4-C7-C8 94°; C4-C7-C8-C9 67° | 0.00
- 2: C2-C3-C4-C5 -5°; C3-C4-C7-C8 -96°; C4-C7-C8-C9 55° | 0.10
- 3: C2-C3-C4-C5 -65°; C3-C4-C7-C8 -81°; C4-C7-C8-C9 62° | 1.38

C#CCC(=C=O)CC(C)C:

- 1: C2-C3-C4-C5 -126°; C3-C4-C7-C8 59°; C4-C7-C8-C9 -176° | 0.00
- 2: C2-C3-C4-C5 100°; C3-C4-C7-C8 67°; C4-C7-C8-C9 -176° | 0.62
- 3: C2-C3-C4-C5 -118°; C3-C4-C7-C8 96°; C4-C7-C8-C9 -179° | 1.43

C#CCC(=C=O)CCC:

- 1: C2-C3-C4-C5 126°; C3-C4-C7-C8 -58°; C4-C7-C8-C9 -63° | 0.00
- 2: C2-C3-C4-C5 124°; C3-C4-C7-C8 -62°; C4-C7-C8-C9 179° | 0.17
- 3: C2-C3-C4-C5 4°; C3-C4-C7-C8 -64°; C4-C7-C8-C9 -62° | 0.31
- 4: C2-C3-C4-C5 117°; C3-C4-C7-C8 177°; C4-C7-C8-C9 179° | 0.31
- 5: C2-C3-C4-C5 -100°; C3-C4-C7-C8 -65°; C4-C7-C8-C9 -64° | 0.60